Calculated forces (±0.009 eV/Å), one bond to hydrogen stretched or pressed. Atoms in the order of the SMILES, hydrogens last

| molecule | bond | relaxed length (Å) | length (Å) | force on H, away from its neighbour (eV/Å) | energy above the relaxed shape (eV) |
| --- | --- | --- | --- | --- | --- |
| C=C[C@H](OC/C=C\c1cccs1)C1CC1 | C9–H24 | 1.079 | 0.993 | 3.939 | 0.156 |
| O=C=C(CC(=O)O)CC(F)F | C8–H15 | 1.088 | 0.958 | 6.439 | 0.371 |